# Conformers (computed, isolated molecules, atoms numbered as in the SMILES, hydrogens last, from a machine-learned potential, ±0.4 kJ/mol)

## C=C[C@H]1NC(=O)[C@H]1[SiH3]

| conformer | shape | relative energy (kJ/mol) |
| --- | --- | --- |
| 1 | C1-C2-C3-N4 134° | 0.00 |
| 2 | C1-C2-C3-N4 -4° | 0.16 |

17
C=C[C@H]1NC(=O)[C@H]1[SiH3] conformer 1, 0.00 kJ/mol
C 1.341 -0.249 2.281
C 0.914 -0.488 1.042
C 0.700 0.587 0.032
N 1.251 0.301 -1.296
C 0.071 0.438 -1.974
O -0.214 0.376 -3.140
C -0.699 0.686 -0.667
Si -2.037 -0.569 -0.272
H 1.475 -1.048 2.995
H 1.564 0.757 2.610
H 0.704 -1.502 0.719
H 1.028 1.548 0.431
H 2.193 0.157 -1.620
H -1.118 1.692 -0.633
H -1.525 -1.938 -0.472
H -2.467 -0.412 1.131
H -3.182 -0.334 -1.168

17
C=C[C@H]1NC(=O)[C@H]1[SiH3] conformer 2, 0.16 kJ/mol
C 0.077 0.598 2.207
C 0.695 -0.277 1.416
C 0.027 -1.056 0.331
N -1.420 -0.891 0.216
C -1.408 -0.535 -1.107
O -2.283 -0.334 -1.905
C 0.127 -0.506 -1.136
Si 0.875 1.194 -1.420
H -0.981 0.792 2.104
H 0.619 1.143 2.965
H 1.759 -0.454 1.530
H 0.328 -2.104 0.378
H -2.174 -1.240 0.785
H 0.532 -1.226 -1.847
H 0.830 1.479 -2.865
H 0.116 2.219 -0.685
H 2.280 1.199 -0.967

## C=C[C@H]1NC(=O)[C@H]1[Si](C)(C)C

| conformer | shape | relative energy (kJ/mol) |
| --- | --- | --- |
| 1 | C1-C2-C3-N4 134°; C5-C7-Si8-C9 43° | 0.00 |
| 2 | C1-C2-C3-N4 0°; C5-C7-Si8-C9 40° | 0.05 |
| 3 | C1-C2-C3-N4 1°; C5-C7-Si8-C9 164° | 5.94 |